# Calculated bond lengths and angles (gas phase, atoms numbered as in the SMILES, hydrogens last)

## CC(=O)OC=C=Cc1cccs1

bond     length (Å)
C1-C2    1.497
C2=O3    1.200
C2-O4    1.362
O4-C5    1.389
C5=C6    1.305
C6=C7    1.314
C7-C8    1.455
C8:C9    1.372
C9:C10   1.420
C10:C11  1.366
C11:S12  1.713
S12:C8   1.722

angle        value (degrees)
C1-C2-O3     126.3
C1-C2-O4     109.9
O3-C2-O4     123.8
C2-O4-C5     116.2
O4-C5-C6     119.9
C5-C6-C7     178.0
C6-C7-C8     125.0
C7-C8-C9     126.7
C7-C8-S12    122.3
C9-C8-S12    111.0
C8-C9-C10    112.9
C9-C10-C11   112.2
C10-C11-S12  112.0
C11-S12-C8   91.9

## CC(C)(C)C=C=CBr

bond    length (Å)
C1-C2   1.523
C2-C3   1.530
C2-C4   1.531
C2-C5   1.513
C5=C6   1.308
C6=C7   1.300
C7-Br8  1.899

angle      value (degrees)
C1-C2-C3   110.0
C1-C2-C4   109.8
C1-C2-C5   111.3
C3-C2-C4   109.4
C3-C2-C5   108.3
C4-C2-C5   107.9
C2-C5-C6   125.2
C5-C6-C7   178.8
C6-C7-Br8  121.6